**Calculated vibrations of C=C[C@@H](F)O/C=C/c1ccc(OC)cc1, C12H13FO2 (gas phase, harmonic)**

Frequencies (harmonic, cm-1): 28, 36, 67, 82, 92, 112, 142, 181, 228, 244, 272, 287, 349, 377, 415, 419, 430, 450, 531, 542, 605, 636, 648, 699, 730, 795, 817, 831, 856, 886, 932, 946, 958, 963, 975, 1010, 1025, 1030, 1071, 1084, 1129, 1183, 1184, 1198, 1211, 1214, 1260, 1285, 1310, 1318, 1336, 1352, 1368, 1373, 1382, 1452, 1480, 1481, 1507, 1518, 1555, 1622, 1663, 1696, 1708, 3021, 3063, 3090, 3151, 3157, 3176, 3183, 3190, 3192, 3207, 3216, 3220, 3247
Zero-point energy: 6.117 eV
Entropy at 298.15 K (vibrations below 60 cm^-1 counted as 60): 507.7 J/(mol K)
Rotational constants (GHz): 2.361, 0.188, 0.181